Computed tautomers (gas phase, 298.15 K, from a machine-learned potential, ±1.2 kJ/mol)

tautomer A          tautomer B          ΔH (A to B) (kJ/mol)  ΔG (A to B) (kJ/mol)
CC(=S)C(C)C         C=C(S)C(C)C         11                    11
CC(=S)C(C)C         CC(C)=C(C)S         1                     -4
CC(=S)C(F)(F)F      C=C(S)C(F)(F)F      -1                    0
CC(=S)C(F)F         CC(S)=C(F)F         22                    21
CC(=S)C1CC1         CC(S)=C1CC1         56                    53
CC(=S)C1CC1         C=C(S)C1CC1         24                    24
CC(=S)C=O           C=C(S)C=O           -8                    -5
CC(=S)CCO           C=C(S)CCO           9                     7
CC(=S)CCO           CC(S)=CCO           5                     2
CC(=S)CO            CC(S)C=O            -44                   -43
CC(=S)CO            C=C(S)CO            4                     7
CC(=S)CO            CC(S)=CO            -26                   -23
CC(=S)C[Si](C)(C)C  C=C(S)C[Si](C)(C)C  21                    20